Relaxed molecules: calculated positions (Å); atoms in the order of the SMILES, hydrogens last

28
C12H14N2
N -4.46 -2.59 -3.08
C -3.66 -2.04 -2.44
C -2.69 -1.36 -1.64
C -1.33 -1.53 -1.90
C -0.39 -0.88 -1.12
C -0.78 -0.04 -0.07
C 0.20 0.67 0.80
C 0.14 0.41 2.33
C 1.67 0.53 2.37
C 1.70 0.26 0.85
C 2.69 1.03 0.01
N 2.48 0.78 -1.42
C -2.15 0.12 0.17
C -3.10 -0.53 -0.60
H -1.02 -2.18 -2.71
H 0.67 -1.01 -1.33
H 0.14 1.75 0.62
H -0.45 1.10 2.94
H -0.19 -0.61 2.52
H 1.99 1.55 2.58
H 2.22 -0.16 3.01
H 1.79 -0.81 0.65
H 2.63 2.09 0.28
H 3.70 0.69 0.26
H 3.21 1.22 -1.96
H 1.61 1.20 -1.72
H -2.47 0.76 0.99
H -4.15 -0.40 -0.40

Bonds of each atom but hydrogen, with their lengths:
N1: C2 1.16
C2: N1 1.16, C3 1.43
C3: C2 1.43, C4 1.40, C14 1.39
C4: C3 1.40, C5 1.38, H15 1.08
C5: C4 1.38, C6 1.40, H16 1.09
C6: C5 1.40, C7 1.49, C13 1.40
C7: C6 1.49, C8 1.55, C10 1.56, H17 1.10
C8: C7 1.55, C9 1.54, H18 1.09, H19 1.09
C9: C8 1.54, C10 1.54, H20 1.09, H21 1.09
C10: C7 1.56, C9 1.54, C11 1.51, H22 1.09
C11: C10 1.51, N12 1.47, H23 1.10, H24 1.09
N12: C11 1.47, H25 1.01, H26 1.01
C13: C6 1.40, C14 1.38, H27 1.09
C14: C3 1.39, C13 1.38, H28 1.08

Triple bond: N1#C2
Aromatic bonds: C3:C4, C3:C14, C4:C5, C5:C6, C6:C13, C13:C14

SMILES: N#Cc1ccc([C@H]2CC[C@@H]2CN)cc1

19
C6H6F3NO3
C -4.39 -1.18 1.23
O -2.98 -1.29 1.43
C -2.25 -0.59 0.57
O -2.71 0.09 -0.31
N -0.88 -0.78 0.88
C -0.09 -0.11 0.11
C 1.34 -0.19 0.28
C 2.13 0.52 -0.53
O 3.49 0.47 -0.39
C 4.20 1.23 -1.26
F 3.97 0.86 -2.52
F 5.47 1.06 -0.99
F 3.89 2.52 -1.16
H -4.66 -1.52 0.24
H -4.84 -1.82 1.99
H -4.71 -0.15 1.36
H -0.49 0.52 -0.68
H 1.75 -0.82 1.06
H 1.75 1.16 -1.32

Bonds of each atom but hydrogen, with their lengths:
C1: O2 1.43, H14 1.08, H15 1.09, H16 1.09
O2: C1 1.43, C3 1.33
C3: O2 1.33, O4 1.20, N5 1.42
O4: C3 1.20
N5: C3 1.42, C6 1.29
C6: N5 1.29, C7 1.44, H17 1.09
C7: C6 1.44, C8 1.34, H18 1.08
C8: C7 1.34, O9 1.37, H19 1.09
O9: C8 1.37, C10 1.36
C10: O9 1.36, F11 1.33, F12 1.31, F13 1.33
F11: C10 1.33
F12: C10 1.31
F13: C10 1.33

Double bonds: C3=O4, N5=C6, C7=C8

N5=C6 E: C3 and C7 on opposite sides
C7=C8 E: C6 and O9 on opposite sides

SMILES: COC(=O)/N=C/C=C/OC(F)(F)F